Isomers (computed, gas phase, 298.15 K)

C7H12OS (±0.19 kcal/mol)

| isomer | relative enthalpy (kcal/mol) |
| --- | --- |
| CO[C@H]1CCC=C[C@@H]1S | 0.0 |
| CO[C@H]1CCC=C[C@H]1S | 0.3 |

C5H6O3S (±0.4 kcal/mol)

| isomer | relative enthalpy (kcal/mol) |
| --- | --- |
| O=C[C@H](/C=C\S)C(=O)O | 0.0 |
| O=CCC(=O)/C=C(\O)S | 0.8 |
| O=C/C(O)=C/C(=O)CS | 4.2 |
| CS(=O)(=O)/C=C/C=C=O | 28.8 |
| C[S@](=O)C=C=CC(=O)O | 35.3 |

C7H15NO (±0.4 kcal/mol)

| isomer | relative enthalpy (kcal/mol) |
| --- | --- |
| CC(C)[C@H](O)/C=C/CN | 0.0 |
| CN(C)/C=C/CCCO | 10.4 |

C9H15BClF6N2O3P (±0.3 kcal/mol)

| isomer | relative enthalpy (kcal/mol) |
| --- | --- |
| C[P@](CB(O)O)C(F)(F)NC[C@H]1OCC[C@](F)(Cl)N1C(F)(F)F | 0.0 |
| C[P@](CB(O)O)C(F)(F)NC[C@@H]1OCC[C@@](F)(Cl)N1C(F)(F)F | 0.0 |
| C[P@](CB(O)O)C(F)(F)NC[C@@H]1OCC[C@](F)(Cl)N1C(F)(F)F | 2.5 |

C5H7NO2 (±0.18 kcal/mol)

| isomer | relative enthalpy (kcal/mol) |
| --- | --- |
| N#C/C=C(/O)CCO | 0.0 |
| N#C/C=C(\O)CCO | 1.1 |

C10H12ClNS (±0.2 kcal/mol)

| isomer | relative enthalpy (kcal/mol) |
| --- | --- |
| C=C[C@H](N/C=C\CCl)c1cccs1 | 0.0 |
| C=C[C@H](N/C=C/CCl)c1cccs1 | 0.9 |